**Reaction enthalpies from bond strengths (calculated, isolated molecules, 298.15 K, bond dissociation enthalpies in kJ/mol, ±3 kJ/mol)**

CS(=O)(=O)OC=CCCc1ccccc1 + ClCl -> ClCc1ccccc1 + CS(=O)(=O)OC=CCCl
Broken: C-C in CS(=O)(=O)OC=CCCc1ccccc1 276.8, Cl-Cl in ClCl 242.0
Formed: C-Cl in ClCc1ccccc1 299.6, C-Cl in CS(=O)(=O)OC=CCCl 288.9
ΔH = 518.8 - 588.5 = -69.7 kJ/mol

O=C(OCS)c1cccc(Br)c1 + CCl -> CSCOC(=O)c1cccc(Br)c1 + Cl
Broken: S-H in O=C(OCS)c1cccc(Br)c1 367.7, C-Cl in CCl 349.7
Formed: S-C in CSCOC(=O)c1cccc(Br)c1 309.2, H-Cl in Cl 431.1
ΔH = 717.4 - 740.3 = -22.9 kJ/mol